Computed reaction energies (gas phase, 298.15 K, machine-learned potential, ±0.03 eV)

{"reaction": "CP(C)C12CCC1COC(N)C2 + chlorine, ClCl = CP(C)C12CC(N)OCC1CC2Cl + hydrogen chloride, Cl", "type": "chlorination of a saturated carbon", "reaction_enthalpy_ev": -1.324, "delta_g_ev": -1.289}
{"reaction": "C#Cc1cccc(C(=O)NCOC)c1 + chlorine, ClCl = C#Cc1ccc(Cl)c(C(=O)NCOC)c1 + hydrogen chloride, Cl", "type": "chlorination of the aromatic ring", "reaction_enthalpy_ev": -1.156, "delta_g_ev": -1.122}
{"reaction": "O=C(C=C(O)CO)Cc1ccccc1 + hydrogen bromide, Br = O=C(Cc1ccccc1)CC(O)(Br)CO", "type": "addition of hydrogen bromide to the C=C bond", "reaction_enthalpy_ev": -0.436, "delta_g_ev": 0.067}